Electron affinities of radicals, computed (gas phase, 298.15 K, ±3 kJ/mol)

| radical | anion | electron affinity (kJ/mol) |
| --- | --- | --- |
| c1ccc(OCC2[N]CC3NCCC23)nc1 | c1ccc(OCC2[N-]CC3NCCC23)nc1 | 110.0 |
| c1ccc(OCC2NCC3[N]CCC32)nc1 | c1ccc(OCC2NCC3[N-]CCC32)nc1 | 90.0 |